# Reaction thermochemistry, calculated (isolated molecules, 298.15 K, ±3 kJ/mol)

reaction: type, heat of reaction (kJ/mol), Gibbs energy of reaction (kJ/mol), log10 K
CSCNC(=O)OCS(C)(=O)=O + OO -> CS(=O)CNC(=O)OCS(C)(=O)=O + O: oxidation of the sulfur atom with hydrogen peroxide, -211.6, -206.9, 36.2
OCCc1sccc1Cl + ClCl -> OCCc1sc(Cl)cc1Cl + Cl: chlorination of the aromatic ring, -103.6, -102.3, 17.9
O=C1CC(Cc2ccccc2)CN1Br + ClCl -> O=C1CC(Cc2ccccc2Cl)CN1Br + Cl: chlorination of the aromatic ring, -125.5, -120.9, 21.2
C=Cc1nc(S)cs1 + O -> OCCc1nc(S)cs1: addition of water to the C=C bond, -37.2, 11.0, -1.9